Bond lengths and angles, calculated (gas phase, atoms numbered as in the SMILES, hydrogens last)

**OB(O)/C=C\[C@@H]1C[C@@H]1Oc1ccccc1**

bond,length (Å)
O1-B2,1.366
B2-O3,1.371
B2-C4,1.554
C4=C5,1.345
C5-C6,1.468
C6-C7,1.523
C7-C8,1.478
C8-O9,1.396
O9-C10,1.369
C10:C11,1.394
C11:C12,1.386
C12:C13,1.394
C13:C14,1.387
C14:C15,1.394
C8-C6,1.514
C15:C10,1.391

angle,value (degrees)
O1-B2-O3,116.4
O1-B2-C4,122.0
O3-B2-C4,121.5
B2-C4-C5,128.0
C4-C5-C6,126.4
C5-C6-C7,118.1
C5-C6-C8,118.6
C7-C6-C8,58.2
C6-C7-C8,60.6
C7-C8-O9,115.4
C7-C8-C6,61.2
O9-C8-C6,119.3
C8-O9-C10,116.4
O9-C10-C11,115.6

**OB(O)/C=C\[C@@H]1C[C@H]1Oc1ccccc1**

bond,length (Å)
O1-B2,1.366
B2-O3,1.363
B2-C4,1.564
C4=C5,1.343
C5-C6,1.473
C6-C7,1.518
C7-C8,1.481
C8-O9,1.396
O9-C10,1.367
C10:C11,1.395
C11:C12,1.385
C12:C13,1.394
C13:C14,1.386
C14:C15,1.396
C8-C6,1.509
C15:C10,1.393

angle,value (degrees)
O1-B2-O3,117.4
O1-B2-C4,125.5
O3-B2-C4,117.0
B2-C4-C5,127.2
C4-C5-C6,125.9
C5-C6-C7,120.7
C5-C6-C8,118.9
C7-C6-C8,58.6
C6-C7-C8,60.4
C7-C8-O9,116.4
C7-C8-C6,61.0
O9-C8-C6,117.6
C8-O9-C10,115.8
O9-C10-C11,115.8

**OCC[C@@H]1CCCN[C@@H](C(F)F)[C@@]1(O)/N=C\c1ccccc1**

bond,length (Å)
O1-C2,1.420
C2-C3,1.519
C3-C4,1.531
C4-C5,1.538
C5-C6,1.528
C6-C7,1.520
C7-N8,1.464
N8-C9,1.451
C9-C10,1.513
C10-F11,1.365
C10-F12,1.362
C9-C13,1.553
C13-O14,1.431
C13-N15,1.455
N15=C16,1.273
C16-C17,1.484
C17:C18,1.395
C18:C19,1.390
C19:C20,1.391
C20:C21,1.391
C21:C22,1.389
C13-C4,1.534
C22:C17,1.398

angle,value (degrees)
O1-C2-C3,112.8
C2-C3-C4,111.0
C3-C4-C5,111.5
C3-C4-C13,111.2
C5-C4-C13,111.8
C4-C5-C6,113.2
C5-C6-C7,115.0
C6-C7-N8,112.4
C7-N8-C9,112.4
N8-C9-C10,110.7
N8-C9-C13,115.1
C10-C9-C13,111.6
C9-C10-F11,109.0
C9-C10-F12,111.0

**OCC[C@@H]1CCCN[C@H](C(F)F)[C@@]1(O)/N=C/c1ccccc1**

bond,length (Å)
O1-C2,1.432
C2-C3,1.519
C3-C4,1.540
C4-C5,1.535
C5-C6,1.526
C6-C7,1.533
C7-N8,1.454
N8-C9,1.448
C9-C10,1.527
C10-F11,1.357
C10-F12,1.359
C9-C13,1.552
C13-O14,1.410
C13-N15,1.457
N15=C16,1.270
C16-C17,1.469
C17:C18,1.398
C18:C19,1.386
C19:C20,1.395
C20:C21,1.389
C21:C22,1.391
C13-C4,1.559
C22:C17,1.395

angle,value (degrees)
O1-C2-C3,113.9
C2-C3-C4,117.6
C3-C4-C5,110.4
C3-C4-C13,113.9
C5-C4-C13,113.4
C4-C5-C6,114.8
C5-C6-C7,113.5
C6-C7-N8,115.1
C7-N8-C9,116.4
N8-C9-C10,104.5
N8-C9-C13,115.6
C10-C9-C13,112.8
C9-C10-F11,109.0
C9-C10-F12,112.9